Calculated enthalpies of homolysis (gas phase, 298.15 K, some bonds left out, machine-learned potential, ±2 kJ/mol)

CC(=O)OC(Cc1cccs1)S(C)=O

bond: radicals formed | enthalpy of homolysis (kJ/mol)
- C-S: CC(=O)O[CH]Cc1cccs1 + C[S]=O | 220
- C-S: CC(=O)OC(Cc1cccs1)[S]=O + [CH3] | 232
- C-C: CC(=O)O[CH]S(C)=O + [CH2]c1cccs1 | 323
- C-H: CC(=O)OC([CH]c1cccs1)S(C)=O + [H] | 360
- C-O: CC([O])=O + CS(=O)[CH]Cc1cccs1 | 363
- C-C: [CH3] + CS(=O)C(Cc1cccs1)O[C]=O | 403
- C-H: CC(=O)O[C](Cc1cccs1)S(C)=O + [H] | 410
- C-H: [CH2]C(=O)OC(Cc1cccs1)S(C)=O + [H] | 412
- C-H: [CH2]S(=O)C(Cc1cccs1)OC(C)=O + [H] | 420
- C-C: [CH2]C(OC(C)=O)S(C)=O + [c]1cccs1 | 458
- C-H: CC(=O)OC(Cc1c[c]cs1)S(C)=O + [H] | 483
- C-H: CC(=O)OC(Cc1[c]ccs1)S(C)=O + [H] | 489
- C-H: CC(=O)OC(Cc1cc[c]s1)S(C)=O + [H] | 492

CC(=O)OC(Cl)CC(F)F

- C-Cl: CC(=O)O[CH]CC(F)F + [Cl] | 346
- C-O: CC([O])=O + FC(F)C[CH]Cl | 363
- C-C: CC(=O)O[CH]Cl + [CH2]C(F)F | 385
- C-C: [CH2]C(Cl)OC(C)=O + F[CH]F | 398
- C-C: [CH3] + O=[C]OC(Cl)CC(F)F | 400
- C-O: C[C]=O + [O]C(Cl)CC(F)F | 409
- C-H: [CH2]C(=O)OC(Cl)CC(F)F + [H] | 413
- C-H: CC(=O)O[C](Cl)CC(F)F + [H] | 417
- C-H: CC(=O)OC(Cl)C[C](F)F + [H] | 427
- C-H: CC(=O)OC(Cl)[CH]C(F)F + [H] | 430
- C-F: CC(=O)OC(Cl)C[CH]F + [F] | 505